**Calculated electron affinities of radicals (isolated molecules, 298.15 K, from a machine-learned potential, ±0.5 kcal/mol)**

radical,anion,electron affinity (kcal/mol)
[C]#CCNC(=O)C(N)C(=O)OC,[C-]#CCNC(=O)C(N)C(=O)OC,82.3
C#CC[N]C(=O)C(N)C(=O)OC,C#CC[N-]C(=O)C(N)C(=O)OC,77.4
C#CCNC(=O)[C](N)C(=O)OC,C#CCNC(=O)[C-](N)C(=O)OC,40.5
C#CCNC(=O)C([NH])C(=O)OC,C#CCNC(=O)C([NH-])C(=O)OC,45.1